# Geometry, computed (gas phase, Å, at the energy minimum)

33
C13H16ClNO2
H -0.2959 -0.3357 1.8126
C 1.7879 -2.9993 -1.0051
C -0.9940 2.6478 -1.5370
C -1.8590 3.1015 0.6825
C 1.3811 -2.8480 0.4525
H 0.0683 0.8153 -1.7682
O -2.8400 5.4205 -0.3145
H -0.6061 -3.6085 0.0394
H -1.4562 1.6044 2.1550
H 1.8217 -1.6957 2.2005
H -0.5371 -1.3663 -1.0380
C -0.1457 -2.7685 0.5637
H -0.8781 2.9626 -2.5621
N -2.2411 4.7249 -1.1217
H -0.4153 -2.8705 1.6182
H 1.2822 -3.8470 -1.4600
H 1.9143 0.5223 1.1387
C 1.4621 -0.3125 0.6011
C -1.3261 1.8957 1.1212
H 1.5805 -2.1104 -1.5938
H 1.7189 -3.7492 0.9688
Cl 3.5415 -3.3095 -1.1770
O -2.0745 5.0104 -2.2986
H -2.4006 3.7587 1.3441
H 3.1007 -1.6617 1.0005
C -0.6279 1.0539 0.2552
C -0.0621 -0.2533 0.7454
C -0.7078 -1.4499 0.0390
H -1.7892 -1.4219 0.1824
C -0.4708 1.4489 -1.0770
C -1.6824 3.4554 -0.6441
C 2.0186 -1.6324 1.1269
H 1.7321 -0.1818 -0.4505
SMILES: O=[N+]([O-])c1ccc([C@@H]2CC[C@H](CCl)CC2)cc1